# Bond dissociation enthalpy by substituent, computed (isolated molecules, 298.15 K, from a machine-learned potential, ±2 kJ/mol)

substituent	molecule	product	bond dissociation enthalpy (kJ/mol)
hydroxy	Oc1ccc2cccc(-c3ccccc3)c2c1	Oc1ccc2[c]ccc(-c3ccccc3)c2c1 + [H]	473.4
methylthio	CSc1ccc2cccc(-c3ccccc3)c2c1	CSc1ccc2[c]ccc(-c3ccccc3)c2c1 + [H]	473.6
cyano	N#Cc1ccc2cccc(-c3ccccc3)c2c1	N#Cc1ccc2[c]ccc(-c3ccccc3)c2c1 + [H]	475.2
formyl	O=Cc1ccc2cccc(-c3ccccc3)c2c1	O=Cc1ccc2[c]ccc(-c3ccccc3)c2c1 + [H]	474.8
methoxy	COc1ccc2cccc(-c3ccccc3)c2c1	COc1ccc2[c]ccc(-c3ccccc3)c2c1 + [H]	473.3
ethyl	CCc1ccc2cccc(-c3ccccc3)c2c1	CCc1ccc2[c]ccc(-c3ccccc3)c2c1 + [H]	473.3
hydroxymethyl	OCc1ccc2cccc(-c3ccccc3)c2c1	OCc1ccc2[c]ccc(-c3ccccc3)c2c1 + [H]	473.8
bromo	Brc1ccc2cccc(-c3ccccc3)c2c1	Brc1ccc2[c]ccc(-c3ccccc3)c2c1 + [H]	474.2

substituent	molecule	product	bond dissociation enthalpy (kJ/mol)
acetamido	CC(=O)NCC(C)CS(C)(=O)=O	[CH2]NC(C)=O + C[CH]CS(C)(=O)=O	347.9
methoxycarbonyl	COC(=O)CC(C)CS(C)(=O)=O	[CH2]C(=O)OC + C[CH]CS(C)(=O)=O	351.9
vinyl	C=CCC(C)CS(C)(=O)=O	[CH2]C=C + C[CH]CS(C)(=O)=O	300.6
ethynyl	C#CCC(C)CS(C)(=O)=O	C#C[CH2] + C[CH]CS(C)(=O)=O	317.8
acetoxy	CC(=O)OCC(C)CS(C)(=O)=O	[CH2]OC(C)=O + C[CH]CS(C)(=O)=O	362.8
ethyl	CCCC(C)CS(C)(=O)=O	[CH2]CC + C[CH]CS(C)(=O)=O	355.6
hydroxymethyl	CC(CCO)CS(C)(=O)=O	C[CH]CS(C)(=O)=O + [CH2]CO	370.0
methylthio	CSCC(C)CS(C)(=O)=O	[CH2]SC + C[CH]CS(C)(=O)=O	333.6

substituent	molecule	product	bond dissociation enthalpy (kJ/mol)
methylthio	CCN1CCN(SC)CC1	CCN1[CH]CN(SC)CC1 + [H]	391.1
acetyl	CCN1CCN(C(C)=O)CC1	CCN1[CH]CN(C(C)=O)CC1 + [H]	388.3
hydroxymethyl	CCN1CCN(CO)CC1	CCN1[CH]CN(CO)CC1 + [H]	389.5
aminomethyl	CCN1CCN(CN)CC1	CCN1[CH]CN(CN)CC1 + [H]	390.1
cyano	CCN1CCN(C#N)CC1	CCN1[CH]CN(C#N)CC1 + [H]	389.4
methoxy	CCN1CCN(OC)CC1	CCN1[CH]CN(OC)CC1 + [H]	389.4
dimethylamino	CCN1CCN(N(C)C)CC1	CCN1[CH]CN(N(C)C)CC1 + [H]	390.7
methyl	CCN1CCN(C)CC1	CCN1[CH]CN(C)CC1 + [H]	389.7